Enthalpies of homolysis (calculated, gas phase, 298.15 K, ±2 kJ/mol):

CC(=O)OC(C[Si](C)(C)C)P(C)C:

bond: radicals formed | enthalpy of homolysis (kJ/mol)
- C-P: CC(=O)O[CH]C[Si](C)(C)C + C[P]C | 287
- C-P: C[P]C(C[Si](C)(C)C)OC(C)=O + [CH3] | 316
- C-O: CC([O])=O + CP(C)[CH]C[Si](C)(C)C | 345
- C-C: CC(=O)O[CH]P(C)C + [CH2][Si](C)(C)C | 352
- C-O: C[C]=O + CP(C)C([O])C[Si](C)(C)C | 378
- C-Si: [CH2]C(OC(C)=O)P(C)C + C[Si](C)C | 380
- C-Si: CC(=O)OC(C[Si](C)C)P(C)C + [CH3] | 389
- C-C: [CH3] + CP(C)C(C[Si](C)(C)C)O[C]=O | 390
- C-H: CC(=O)O[C](C[Si](C)(C)C)P(C)C + [H] | 394
- C-H: CC(=O)OC([CH][Si](C)(C)C)P(C)C + [H] | 401
- C-H: [CH2]P(C)C(C[Si](C)(C)C)OC(C)=O + [H] | 412
- C-H: [CH2]C(=O)OC(C[Si](C)(C)C)P(C)C + [H] | 413
- C-H: [CH2][Si](C)(C)CC(OC(C)=O)P(C)C + [H] | 423

O=S(=O)(c1ccc2cnncc2c1)c1cncnn1:

- C-S: O=[S](=O)c1ccc2cnncc2c1 + [c]1cncnn1 | 310
- C-S: O=[S](=O)c1cncnn1 + [c]1ccc2cnncc2c1 | 348
- C-H: O=S(=O)(c1ccc2[c]nncc2c1)c1cncnn1 + [H] | 450
- C-H: O=S(=O)(c1ccc2cnn[c]c2c1)c1cncnn1 + [H] | 450
- C-H: O=S(=O)(c1ccc2cnncc2c1)c1[c]ncnn1 + [H] | 454
- C-H: O=S(=O)(c1ccc2cnncc2c1)c1cn[c]nn1 + [H] | 465
- C-H: O=S(=O)(c1c[c]c2cnncc2c1)c1cncnn1 + [H] | 479
- C-H: O=S(=O)(c1[c]cc2cnncc2c1)c1cncnn1 + [H] | 481
- C-H: O=S(=O)(c1[c]c2cnncc2cc1)c1cncnn1 + [H] | 485

C=C(O)CCOC:

- C-C: [CH2]C(=C)O + [CH2]OC | 320
- C-O: C=C(O)CC[O] + [CH3] | 355
- O-H: C=C([O])CCOC + [H] | 361
- C-H: C=C(O)[CH]COC + [H] | 367
- C-O: [CH2]CC(=C)O + C[O] | 368
- C-H: C=C(O)C[CH]OC + [H] | 402
- C-H: [CH2]OCCC(=C)O + [H] | 407
- C-C: C=[C]O + [CH2]COC | 436
- C-O: C=[C]CCOC + [OH] | 467
- C-H: [CH]=C(O)CCOC + [H] | 481